Isomers (computed, gas phase, 298.15 K)

C11H15ClN4O2S (±1.2 kJ/mol):

isomer: ΔH relative to the lowest isomer listed (kJ/mol)
- NC[C@@H]1SCC[C@@H]([C@@H](O)c2cnnnc2C=O)[C@H]1Cl: 0
- NC[C@@H]1SCC[C@@H]([C@H](O)c2cnnnc2C=O)[C@H]1Cl: 0
- NC[C@@H]1SCC[C@H]([C@@H](O)c2cnnnc2C=O)[C@H]1Cl: 3
- NC[C@@H]1SCC[C@@H]([C@@H](O)c2cnnnc2C=O)[C@@H]1Cl: 13

C9H15N (±0.8 kJ/mol):

- C1C[C@@H]2[C@@H]3CC[C@@H]3[C@@H]2CN1: 0
- C1C[C@@H]2[C@@H]3CC[C@@H]3[C@H]2CN1: 22

C5H10FN (±0.7 kJ/mol):

- CC(C)/C=N/CF: 0
- CC(C)/C=N\CF: 21

C11H19N3O2 (±3 kJ/mol):

- CC(=O)NC[C@@H](C#N)C(=O)NCC(C)(C)C: 0
- CC(=O)N[C@@]12CC[C@@H]1N(CN)C[C@@H](C=O)C2: 150
- N#C[C@@H]1CCC[C@@H]1O[C@@H]1OCNC[C@@H]1CN: 168
- COc1cc(C[C@@]2(CCO)CCCN2)[nH]n1: 200
- C=C[C@@H]1C[C@@H]2[C@@H](N)N[C@@H](C(=C)O)O[C@]2(C)N1: 210
- Cn1ncnc1OC[C@@H]1CCCCCOC1: 211

C7H13NOS (±0.8 kJ/mol):

- CN[C@@H]1CC[C@H](C=O)SC1: 0
- CN[C@@H]1CC[C@@H](C=O)SC1: 1

C7H12N2O3 (±0.9 kJ/mol):

- CN(C)/C=C/C(=O)OCC(N)=O: 0
- CN(C)/C=C\C(=O)OCC(N)=O: 23